Computed positions (Å), a relaxed molecule. Atoms in the order of the SMILES, hydrogens last

**COCc1nccc([N+](=O)[O-])n1**

Positions:
C1 -0.467 -0.102 2.773
O2 0.908 -0.217 2.451
C3 1.149 -1.056 1.343
C4 0.822 -0.360 0.048
N5 1.796 0.351 -0.528
C6 1.481 1.000 -1.648
C7 0.211 0.959 -2.209
C8 -0.694 0.186 -1.512
N9 -2.091 0.068 -2.024
O10 -2.881 -0.584 -1.375
O11 -2.326 0.651 -3.074
N12 -0.431 -0.476 -0.409
H13 -0.521 0.489 3.683
H14 -0.906 -1.087 2.949
H15 -1.033 0.394 1.983
H16 2.210 -1.290 1.357
H17 0.557 -1.974 1.416
H18 2.272 1.572 -2.114
H19 -0.056 1.478 -3.115